# Conformers of C#C/C=C\[C@@H](OC=C)[S@](C)=O (calculated, isolated molecules, atoms numbered as in the SMILES, hydrogens last, ±0.4 kJ/mol)

| conformer | shape | relative energy (kJ/mol) |
| --- | --- | --- |
| 1 | C3-C4-C5-O6 159°; C4-C5-O6-C7 -160°; C5-O6-C7-C8 175°; C4-C5-S9-C10 -70° | 0.0 |
| 2 | C3-C4-C5-O6 138°; C4-C5-O6-C7 -81°; C5-O6-C7-C8 1°; C4-C5-S9-C10 172° | 1.6 |
| 3 | C3-C4-C5-O6 156°; C4-C5-O6-C7 -82°; C5-O6-C7-C8 6°; C4-C5-S9-C10 -69° | 2.9 |
| 4 | C3-C4-C5-O6 135°; C4-C5-O6-C7 -167°; C5-O6-C7-C8 -160°; C4-C5-S9-C10 70° | 4.9 |
| 5 | C3-C4-C5-O6 127°; C4-C5-O6-C7 58°; C5-O6-C7-C8 -163°; C4-C5-S9-C10 69° | 6.6 |